Computed conformers of NC(=O)[C@@H]1CC[C@@](N)(C(N)=O)CSC1 (isolated molecules, atoms numbered as in the SMILES, hydrogens last, machine-learned potential, ±0.4 kJ/mol):

conformer: shape | relative energy (kJ/mol)
- 1: H15-N1-C2-O3 180°; N1-C2-C4-C5 73°; C6-C7-N8-H22 -83°; C6-C7-C9-N10 -132°; C7-C9-N10-H24 -175° | 0.0
- 2: H15-N1-C2-O3 5°; N1-C2-C4-C5 -65°; C6-C7-N8-H22 -82°; C6-C7-C9-N10 -135°; C7-C9-N10-H24 -174° | 3.4
- 3: H15-N1-C2-O3 -174°; N1-C2-C4-C5 -89°; C6-C7-N8-H22 -50°; C6-C7-C9-N10 -98°; C7-C9-N10-H24 2° | 4.7
- 4: H15-N1-C2-O3 -170°; N1-C2-C4-C5 -152°; C6-C7-N8-H22 -81°; C6-C7-C9-N10 -134°; C7-C9-N10-H24 -5° | 4.7
- 5: H15-N1-C2-O3 -8°; N1-C2-C4-C5 -96°; C6-C7-N8-H22 -167°; C6-C7-C9-N10 76°; C7-C9-N10-H24 -6° | 5.9